## Geometry (calculated, isolated molecules, Å, at the energy minimum)

43
C15H21N5OS
H 3.4509 -1.2145 3.4436
C -0.3779 0.2143 0.9943
H -0.4305 2.5031 2.6495
C -1.2101 0.9942 -5.0753
C 0.2144 -0.6379 -0.1089
H 0.6062 2.8069 0.3359
N 3.7739 -4.5042 1.4930
H -3.7314 1.1823 0.9450
H 0.4128 0.8649 1.3741
H -2.1967 2.3376 2.7191
H -0.1732 0.6714 -5.0139
S -1.0526 -1.7180 -0.8589
C -2.0158 -0.4058 -1.6392
H 5.3792 -4.9777 2.6505
H 0.5894 -0.0027 -0.9186
H -2.9499 -0.8793 -1.9496
H -0.4606 4.2030 0.1363
C -0.3995 3.1221 0.0171
N 2.8138 -3.6295 1.1926
N -1.4653 2.4964 0.7754
C -1.3776 2.8188 2.1875
N -1.3110 0.0635 -2.8297
H -0.4681 -0.4232 -3.0821
H -2.7129 1.6027 -1.2439
C -1.9881 0.7298 -3.8100
C -2.9412 0.5116 0.6428
C 4.6293 -4.2213 2.4684
C 2.7288 -2.4856 1.8670
C 3.5879 -2.1476 2.9178
H 5.2894 -2.8693 4.0162
C -2.3342 0.7413 -0.7120
H -1.7013 0.4765 -5.8965
H -1.2448 2.0601 -5.2854
C -1.5526 1.0761 0.5338
H -0.6647 -0.4333 1.8221
C 1.3350 -1.5278 0.3242
C 4.5786 -3.0474 3.2229
H -3.0196 -0.5114 0.9855
H -0.5189 2.8815 -1.0387
H -1.4674 3.8969 2.3135
O -3.1399 1.0967 -3.6643
H 1.8253 -2.1257 -0.4467
N 1.6910 -1.5894 1.5453
SMILES: CC(=O)N[C@H]1S[C@H](/C=N/c2cccnn2)C[C@]2(N(C)C)C[C@H]12